# Enthalpies of homolysis, computed (gas phase, 298.15 K, some bonds left out, machine-learned potential, ±0.03 eV)

## O=C(Oc1ccccc1)C1CCC2CCCCC2C1

| bond | radicals formed | enthalpy of homolysis (eV) |
| --- | --- | --- |
| C-H | O=C(Oc1cc[c]cc1)C1CCC2CCCCC2C1 + [H] | 5.191 |
| C-H | O=C(Oc1[c]cccc1)C1CCC2CCCCC2C1 + [H] | 5.063 |
| C-H | O=C(Oc1c[c]ccc1)C1CCC2CCCCC2C1 + [H] | 4.896 |
| C-H | O=C(Oc1ccccc1)C1CCC2C[CH]CCC2C1 + [H] | 4.560 |
| C-H | O=C(Oc1ccccc1)C1[CH]C2CCCCC2CC1 + [H] | 4.505 |
| C-H | O=C(Oc1ccccc1)C1C[CH]C2CCCCC2C1 + [H] | 4.444 |
| C-H | O=C(Oc1ccccc1)C1CCC2CCC[CH]C2C1 + [H] | 4.436 |
| C-H | O=C(Oc1ccccc1)C1CCC2CCCC[C]2C1 + [H] | 4.435 |
| C-O | [O]C(=O)C1CCC2CCCCC2C1 + [c]1ccccc1 | 4.332 |
| C-H | O=C(Oc1ccccc1)C1[CH]CC2CCCCC2C1 + [H] | 4.328 |
| C-H | O=C(Oc1ccccc1)C1CCC2[CH]CCCC2C1 + [H] | 4.305 |
| C-H | O=C(Oc1ccccc1)C1CCC2CC[CH]CC2C1 + [H] | 4.295 |
| C-H | O=C(Oc1ccccc1)C1CC[C]2CCCCC2C1 + [H] | 4.248 |
| C-H | O=C(Oc1ccccc1)[C]1CCC2CCCCC2C1 + [H] | 4.115 |
| C-O | O=[C]C1CCC2CCCCC2C1 + [O]c1ccccc1 | 3.317 |

## O=C(Oc1ccccc1)C1CCCCO1

| bond | radicals formed | enthalpy of homolysis (eV) |
| --- | --- | --- |
| C-H | O=C(Oc1[c]cccc1)C1CCCCO1 + [H] | 4.937 |
| C-H | O=C(Oc1cc[c]cc1)C1CCCCO1 + [H] | 4.917 |
| C-H | O=C(Oc1c[c]ccc1)C1CCCCO1 + [H] | 4.898 |
| C-H | O=C(Oc1ccccc1)C1CC[CH]CO1 + [H] | 4.350 |
| C-O | [O]C(=O)C1CCCCO1 + [c]1ccccc1 | 4.341 |
| C-H | O=C(Oc1ccccc1)C1[CH]CCCO1 + [H] | 4.331 |
| C-H | O=C(Oc1ccccc1)C1C[CH]CCO1 + [H] | 4.311 |
| C-H | O=C(Oc1ccccc1)C1CCC[CH]O1 + [H] | 4.186 |
| C-O | O=[C]C1CCCCO1 + [O]c1ccccc1 | 3.253 |